Boat cut from diamond, C10H16, heated, 1.5 ps at each temperature, calculated:

temperature (K): 300, 700, 1100, 1600, 2200
bonds left from before heating: 100%, 100%, 100%, 100%, 100%
pieces: 1, 1, 1, 1, 1
outcome: holds its shape, holds its shape, holds its shape, holds its shape, holds its shape

* * *

Bracelet cut from silver chloride, Ag30Cl30:

Root-mean-square spreads of the atoms along three axes (Å): as cut 5.3 × 5.1 × 1.4, relaxed 4.6 × 2.8 × 1.9

Energy released: 19.8 eV, ±2%

* * *

Dumbbell cut from copper, Cu40:

Root-mean-square spreads of the atoms along three axes (Å): as cut 7.0 × 1.5 × 1.4, relaxed 4.0 × 1.6 × 1.5

Energy released: 11.0 eV, error not measured